Vibrations, calculated (isolated molecules, harmonic)

C#C[C@H](C[C@H](C)[C@]12C[C@H](C(C)=O)C[C@H]1CCS2)[C@H](C)n1cccn1, C20H28N2OS:

Harmonic vibrations (cm^-1): 16, 27, 44, 47, 51, 59, 79, 97, 107, 116, 120, 139, 162, 170, 191, 201, 221, 230, 242, 256, 261, 265, 301, 316, 356, 376, 396, 406, 431, 450, 468, 480, 501, 525, 550, 566, 591, 606, 632, 641, 646, 655, 686, 700, 724, 731, 760, 809, 821, 834, 845, 858, 898, 902, 916, 927, 932, 942, 953, 969, 970, 985, 990, 999, 1013, 1020, 1035, 1050, 1060, 1062, 1080, 1091, 1103, 1116, 1119, 1139, 1146, 1149, 1161, 1185, 1196, 1213, 1220, 1221, 1250, 1264, 1270, 1278, 1293, 1298, 1306, 1318, 1323, 1324, 1342, 1351, 1356, 1360, 1383, 1389, 1394, 1396, 1405, 1406, 1412, 1417, 1442, 1471, 1474, 1483, 1486, 1487, 1494, 1496, 1499, 1503, 1509, 1510, 1516, 1554, 1764, 2166, 3020, 3022, 3026, 3033, 3034, 3036, 3041, 3048, 3050, 3065, 3067, 3077, 3091, 3093, 3097, 3103, 3108, 3112, 3118, 3119, 3132, 3132, 3142, 3158, 3253, 3259, 3283, 3457
Zero-point energy: 280.3 kcal/mol
Entropy at 298.15 K (vibrations below 60 cm^-1 counted as 60): 690.8 J/(mol K)
Rotational constants (GHz): 0.276, 0.207, 0.153

C#C[C@H](CC(N)=O)Oc1onc(C(C)=O)c1C(N)=O, C11H11N3O5:

Harmonic vibrations (cm^-1): 22, 31, 40, 52, 76, 90, 91, 110, 119, 125, 194, 216, 220, 228, 240, 290, 332, 344, 352, 392, 434, 462, 465, 509, 521, 553, 565, 592, 616, 637, 656, 664, 682, 687, 691, 716, 737, 761, 774, 806, 883, 904, 966, 969, 988, 1018, 1052, 1059, 1089, 1125, 1137, 1164, 1222, 1228, 1289, 1344, 1362, 1371, 1397, 1417, 1435, 1466, 1471, 1471, 1476, 1523, 1626, 1644, 1660, 1731, 1752, 1756, 2183, 3062, 3068, 3080, 3138, 3151, 3176, 3460, 3494, 3515, 3687, 3697
Zero-point energy: 138.4 kcal/mol
Entropy at 298.15 K (vibrations below 60 cm^-1 counted as 60): 589.9 J/(mol K)
Rotational constants (GHz): 0.595, 0.243, 0.197

C#C[C@H](C[C@H](O)C=C)C(=O)[C@H]1CCC[C@H]1/C=N\c1nnns1, C15H18N4O2S:

Harmonic vibrations (cm^-1): 20, 23, 38, 46, 65, 68, 73, 82, 90, 100, 113, 131, 140, 194, 203, 245, 260, 277, 283, 324, 340, 347, 368, 406, 438, 484, 515, 526, 548, 559, 606, 624, 635, 638, 643, 660, 670, 694, 698, 718, 748, 781, 818, 821, 874, 898, 906, 919, 934, 943, 947, 960, 984, 1003, 1017, 1029, 1038, 1051, 1065, 1073, 1076, 1104, 1120, 1148, 1173, 1195, 1204, 1213, 1219, 1235, 1270, 1279, 1286, 1305, 1307, 1312, 1324, 1333, 1342, 1347, 1360, 1366, 1382, 1399, 1406, 1442, 1464, 1467, 1477, 1496, 1503, 1525, 1693, 1714, 1768, 2170, 3010, 3052, 3060, 3062, 3062, 3076, 3079, 3096, 3101, 3112, 3124, 3129, 3141, 3145, 3156, 3236, 3462, 3668
Zero-point energy: 198.6 kcal/mol
Entropy at 298.15 K (vibrations below 60 cm^-1 counted as 60): 651.1 J/(mol K)
Rotational constants (GHz): 0.340, 0.211, 0.149

C#C[C@H](C[C@H](c1cncnc1)[Si](C)(C)C)[C@H]1C[C@@H]1C, C16H24N2Si:

Harmonic vibrations (cm^-1): 23, 30, 41, 50, 60, 69, 76, 94, 138, 144, 161, 163, 169, 177, 184, 194, 210, 218, 232, 245, 253, 265, 303, 372, 376, 409, 417, 453, 494, 519, 560, 591, 628, 638, 646, 648, 679, 700, 701, 729, 746, 764, 772, 799, 811, 829, 862, 864, 877, 882, 908, 926, 942, 990, 995, 1002, 1004, 1032, 1056, 1061, 1076, 1105, 1108, 1126, 1136, 1140, 1156, 1200, 1207, 1217, 1228, 1247, 1253, 1289, 1290, 1296, 1297, 1301, 1355, 1369, 1373, 1392, 1418, 1448, 1451, 1458, 1460, 1460, 1465, 1470, 1472, 1478, 1495, 1498, 1504, 1518, 1598, 1623, 2167, 3017, 3021, 3026, 3027, 3027, 3032, 3039, 3081, 3104, 3106, 3108, 3109, 3109, 3112, 3114, 3114, 3130, 3136, 3148, 3150, 3164, 3194, 3222, 3462
Zero-point energy: 227.4 kcal/mol
Entropy at 298.15 K (vibrations below 60 cm^-1 counted as 60): 656.2 J/(mol K)
Rotational constants (GHz): 0.395, 0.251, 0.206

C#C[C@H](CC[C@H]1Cc2scnc2[C@H]1C(=O)OC)c1ccccc1, C19H19NO2S:

Harmonic vibrations (cm^-1): 20, 31, 47, 48, 58, 73, 80, 87, 105, 130, 160, 165, 191, 205, 212, 225, 256, 276, 304, 328, 346, 394, 406, 409, 427, 480, 504, 521, 528, 582, 591, 619, 627, 647, 648, 654, 701, 710, 743, 748, 766, 783, 793, 814, 831, 842, 858, 872, 894, 927, 958, 987, 988, 1005, 1008, 1016, 1020, 1039, 1051, 1060, 1083, 1098, 1119, 1131, 1168, 1173, 1183, 1188, 1201, 1210, 1216, 1220, 1231, 1263, 1268, 1282, 1299, 1314, 1322, 1330, 1341, 1348, 1360, 1376, 1380, 1409, 1413, 1439, 1478, 1488, 1492, 1495, 1496, 1508, 1509, 1532, 1568, 1633, 1652, 1787, 2170, 3017, 3030, 3034, 3041, 3042, 3060, 3066, 3095, 3097, 3109, 3145, 3168, 3176, 3180, 3188, 3197, 3206, 3229, 3461
Zero-point energy: 212.3 kcal/mol
Entropy at 298.15 K (vibrations below 60 cm^-1 counted as 60): 639.7 J/(mol K)
Rotational constants (GHz): 0.470, 0.143, 0.130